Vibrations of C[S@@](=O)C/N=C/B(O)O, C3H8BNO3S, computed (gas phase, harmonic):

Harmonic vibrations (cm^-1): 51, 64, 75, 158, 172, 203, 265, 302, 340, 355, 427, 468, 545, 575, 618, 672, 684, 699, 839, 917, 953, 969, 992, 1026, 1063, 1076, 1116, 1208, 1262, 1327, 1333, 1414, 1454, 1467, 1478, 1480, 1652, 3028, 3051, 3060, 3116, 3155, 3171, 3782, 3855
Zero-point energy: 334 kJ/mol
Entropy at 298.15 K (vibrations below 60 cm^-1 counted as 60): 424.0 J/(mol K)
Rotational constants (GHz): 2.696, 0.693, 0.660